Computed positions (Å) and forces (eV/Å, ±0.009), one bond to hydrogen stretched or pressed. Atoms in the order of the SMILES, hydrogens last

molecule,bond,relaxed length (Å),length (Å),"force on H, away from its neighbour (eV/Å)",energy above the relaxed shape (eV)
NC(=O)COCOCc1ccc([N+](=O)[O-])cc1,N1–H19,1.003,1.304,-5.861,1.190

NC(=O)COCOCc1ccc([N+](=O)[O-])cc1

atom x y z Fx Fy Fz
N1 3.149 1.918 -2.327 2.009 2.161 -4.390
C2 3.549 2.430 -1.143 0.199 0.187 -0.455
O3 4.300 3.378 -1.024 0.035 0.054 0.122
C4 2.985 1.748 0.086 -0.042 -0.040 -0.008
O5 2.144 0.667 -0.280 -0.027 -0.014 -0.003
C6 1.663 -0.049 0.823 0.027 -0.019 -0.001
O7 0.820 0.710 1.640 -0.014 0.019 0.013
C8 -0.368 1.136 0.983 0.007 -0.024 -0.025
C9 -1.274 -0.014 0.625 0.003 0.001 0.011
C10 -1.636 -0.943 1.604 0.013 -0.011 0.022
C11 -2.470 -2.006 1.295 0.000 -0.013 0.029
C12 -2.937 -2.123 -0.006 0.005 0.011 -0.032
N13 -3.820 -3.247 -0.345 0.012 0.018 0.009
O14 -4.210 -3.332 -1.499 -0.008 -0.003 -0.017
O15 -4.108 -4.028 0.549 -0.009 -0.022 0.019
C16 -2.597 -1.222 -1.000 0.010 0.015 0.006
C17 -1.754 -0.166 -0.672 -0.002 0.003 -0.017
H18 2.576 1.096 -2.351 -0.024 -0.102 -0.218
H19 3.643 2.425 -3.422 -2.159 -2.244 4.966
H20 2.443 2.496 0.665 -0.003 0.007 -0.010
H21 3.826 1.396 0.689 0.012 0.000 -0.016
H22 2.484 -0.363 1.469 -0.007 0.000 0.000
H23 1.144 -0.911 0.403 -0.005 -0.007 0.001
H24 -0.860 1.797 1.692 -0.009 0.020 0.015
H25 -0.123 1.708 0.086 0.002 0.001 0.007
H26 -1.250 -0.832 2.608 -0.011 0.000 -0.012
H27 -2.762 -2.735 2.035 0.002 0.012 -0.008
H28 -2.978 -1.358 -1.999 -0.007 -0.002 -0.011
H29 -1.465 0.545 -1.435 -0.008 -0.011 0.005